## Electron affinities of radicals (calculated, isolated molecules, 298.15 K, ±1.8 kJ/mol)

radical,anion,electron affinity (kJ/mol)
[O]C1(CCO)CCO1,[O-]C1(CCO)CCO1,293
[S]COCS,[S-]COCS,245